## Proton affinity by substituent, computed (isolated molecules, 298.15 K, machine-learned potential, ±2 kJ/mol)

substituent: molecule | product | proton affinity (kJ/mol)
cyano: CC(=O)Oc1ccncc1C#N | CC(=O)Oc1cc[nH+]cc1C#N | 891.4
nitro: CC(=O)Oc1ccncc1[N+](=O)[O-] | CC(=O)Oc1cc[nH+]cc1[N+](=O)[O-] | 891.7
methylsulfonyl: CC(=O)Oc1ccncc1S(C)(=O)=O | CC(=O)Oc1cc[nH+]cc1S(C)(=O)=O | 911.1
trifluoromethyl: CC(=O)Oc1ccncc1C(F)(F)F | CC(=O)Oc1cc[nH+]cc1C(F)(F)F | 912.7
fluoro: CC(=O)Oc1ccncc1F | CC(=O)Oc1cc[nH+]cc1F | 917.2
formyl: CC(=O)Oc1ccncc1C=O | CC(=O)Oc1cc[nH+]cc1C=O | 918.1
chloro: CC(=O)Oc1ccncc1Cl | CC(=O)Oc1cc[nH+]cc1Cl | 918.3
carboxy: CC(=O)Oc1ccncc1C(=O)O | CC(=O)Oc1cc[nH+]cc1C(=O)O | 924.1
bromo: CC(=O)Oc1ccncc1Br | CC(=O)Oc1cc[nH+]cc1Br | 925.2
acetyl: CC(=O)Oc1ccncc1C(C)=O | CC(=O)Oc1cc[nH+]cc1C(C)=O | 928.1
ethynyl: C#Cc1cnccc1OC(C)=O | C#Cc1c[nH+]ccc1OC(C)=O | 931.5
carbamoyl: CC(=O)Oc1ccncc1C(N)=O | CC(=O)Oc1cc[nH+]cc1C(N)=O | 933.1
methoxycarbonyl: COC(=O)c1cnccc1OC(C)=O | COC(=O)c1c[nH+]ccc1OC(C)=O | 934.5
methylthio: CSc1cnccc1OC(C)=O | CSc1c[nH+]ccc1OC(C)=O | 937.5
mercapto: CC(=O)Oc1ccncc1S | CC(=O)Oc1cc[nH+]cc1S | 938.8
hydroxy: CC(=O)Oc1ccncc1O | CC(=O)Oc1cc[nH+]cc1O | 941.9
acetoxy: CC(=O)Oc1ccncc1OC(C)=O | CC(=O)Oc1cc[nH+]cc1OC(C)=O | 943.9
H: CC(=O)Oc1ccncc1 | CC(=O)Oc1cc[nH+]cc1 | 944.7
methoxy: COc1cnccc1OC(C)=O | COc1c[nH+]ccc1OC(C)=O | 951.1
vinyl: C=Cc1cnccc1OC(C)=O | C=Cc1c[nH+]ccc1OC(C)=O | 952.0
hydroxymethyl: CC(=O)Oc1ccncc1CO | CC(=O)Oc1cc[nH+]cc1CO | 953.5
phenyl: CC(=O)Oc1ccncc1-c1ccccc1 | CC(=O)Oc1cc[nH+]cc1-c1ccccc1 | 953.6
cyclopropyl: CC(=O)Oc1ccncc1C1CC1 | CC(=O)Oc1cc[nH+]cc1C1CC1 | 956.3
methyl: CC(=O)Oc1ccncc1C | CC(=O)Oc1cc[nH+]cc1C | 956.7
benzyl: CC(=O)Oc1ccncc1Cc1ccccc1 | CC(=O)Oc1cc[nH+]cc1Cc1ccccc1 | 956.9
ethyl: CCc1cnccc1OC(C)=O | CCc1c[nH+]ccc1OC(C)=O | 957.8
isopropyl: CC(=O)Oc1ccncc1C(C)C | CC(=O)Oc1cc[nH+]cc1C(C)C | 961.2
amino: CC(=O)Oc1ccncc1N | CC(=O)Oc1cc[nH+]cc1N | 962.4
tert-butyl: CC(=O)Oc1ccncc1C(C)(C)C | CC(=O)Oc1cc[nH+]cc1C(C)(C)C | 964.0
aminomethyl: CC(=O)Oc1ccncc1CN | CC(=O)Oc1cc[nH+]cc1CN | 964.4
dimethylamino: CC(=O)Oc1ccncc1N(C)C | CC(=O)Oc1cc[nH+]cc1N(C)C | 965.6
acetamido: CC(=O)Nc1cnccc1OC(C)=O | CC(=O)Nc1c[nH+]ccc1OC(C)=O | 968.2